# Reaction thermochemistry (computed, isolated molecules, 298.15 K, machine-learned potential, ±0.6 kcal/mol)

{"reaction": "C#CC1CC(C#N)CS1 + methane, C → acetylene, C#C + CC1CC(C#N)CS1", "type": "exchange of groups with methane", "heat_of_reaction_kcal_per_mol": 4.2}
{"reaction": "C#CC1CC(C#N)CS1 + chlorine, ClCl → C#CC1CC(C#N)C(Cl)S1 + hydrogen chloride, Cl", "type": "chlorination of a saturated carbon", "heat_of_reaction_kcal_per_mol": -27.4}
{"reaction": "C#CC1CC(C#N)CS1 + hydrogen peroxide, OO → C#CC1CC(C#N)CS1=O + water, O", "type": "oxidation of the sulfur atom with hydrogen peroxide", "heat_of_reaction_kcal_per_mol": -51.2}
{"reaction": "C#CC1CC(C#N)CS1 + chlorine, ClCl → C#CC1SCC(C#N)C1Cl + hydrogen chloride, Cl", "type": "chlorination of a saturated carbon", "heat_of_reaction_kcal_per_mol": -27.4}
{"reaction": "CSc1ccncc1O + chlorine, ClCl → Oc1cnccc1SCCl + hydrogen chloride, Cl", "type": "chlorination of a saturated carbon", "heat_of_reaction_kcal_per_mol": -26.4}
{"reaction": "CSc1ccncc1O + nitric acid, O[N+](=O)[O-] → CSc1c(O)cncc1[N+](=O)[O-] + water, O", "type": "nitration of the aromatic ring with nitric acid", "heat_of_reaction_kcal_per_mol": -24.9}
{"reaction": "CSc1ccncc1O + hydrogen peroxide, OO → CS(=O)c1ccncc1O + water, O", "type": "oxidation of the sulfur atom with hydrogen peroxide", "heat_of_reaction_kcal_per_mol": -52.5}
{"reaction": "CSc1ccncc1O + chlorine, ClCl → CSc1ccnc(Cl)c1O + hydrogen chloride, Cl", "type": "chlorination of the aromatic ring", "heat_of_reaction_kcal_per_mol": -29.9}
{"reaction": "CN=C(CC(C)C)OC + hydrogen, [H][H] → CNC(CC(C)C)OC", "type": "hydrogenation of the C=N bond", "heat_of_reaction_kcal_per_mol": -12.3}
{"reaction": "CN=C(CC(C)C)OC + methane, C → CCC(C)C + CN=COC", "type": "exchange of groups with methane", "heat_of_reaction_kcal_per_mol": 6.9}
{"reaction": "CN=C(CC(C)C)OC + methane, C → propane, CCC + CCC(=NC)OC", "type": "exchange of groups with methane", "heat_of_reaction_kcal_per_mol": 5.1}
{"reaction": "CN=C(CC(C)C)OC + chlorine, ClCl → COC(CC(C)C)=NCCl + hydrogen chloride, Cl", "type": "chlorination of a saturated carbon", "heat_of_reaction_kcal_per_mol": -30.4}
{"reaction": "C#CCOC(=O)c1cccc(C2CC2)c1 + hydrogen, [H][H] → C#CCOC(=O)c1cccc(CCC)c1", "type": "opening of the three-membered ring with hydrogen", "heat_of_reaction_kcal_per_mol": -35.6}
{"reaction": "C#CCOC(=O)c1cccc(C2CC2)c1 + nitric acid, O[N+](=O)[O-] → C#CCOC(=O)c1cc(C2CC2)ccc1[N+](=O)[O-] + water, O", "type": "nitration of the aromatic ring with nitric acid", "heat_of_reaction_kcal_per_mol": -24.0}
{"reaction": "C#CCOC(=O)c1cccc(C2CC2)c1 + water, O → hydroxymethylacetylene, C#CCO + O=C(O)c1cccc(C2CC2)c1", "type": "hydrolysis of the C(=O)-O bond", "heat_of_reaction_kcal_per_mol": 3.3}
{"reaction": "C#CCOC(=O)c1cccc(C2CC2)c1 + hydrogen, [H][H] → C#CCOC(=O)c1cccc(C(C)C)c1", "type": "opening of the three-membered ring with hydrogen", "heat_of_reaction_kcal_per_mol": -36.5}
{"reaction": "COC(=O)CNC(=O)CBr + water, O → COC(=O)CN + O=C(O)CBr", "type": "hydrolysis of the C(=O)-N bond", "heat_of_reaction_kcal_per_mol": 9.5}
{"reaction": "COC(=O)CNC(=O)CBr + chlorine, ClCl → COC(=O)CNC(=O)C(Cl)Br + hydrogen chloride, Cl", "type": "chlorination of a saturated carbon", "heat_of_reaction_kcal_per_mol": -23.5}
{"reaction": "COC(=O)CNC(=O)CBr + methane, C → CNC(=O)CBr + methyl acetate, COC(C)=O", "type": "exchange of groups with methane", "heat_of_reaction_kcal_per_mol": 3.3}
{"reaction": "COC(=O)CNC(=O)CBr + water, O → methanol, CO + O=C(O)CNC(=O)CBr", "type": "hydrolysis of the C(=O)-O bond", "heat_of_reaction_kcal_per_mol": 5.3}
{"reaction": "CC(=O)OC1COC(=O)C1 + water, O → acetic acid, CC(=O)O + O=C1CC(O)CO1", "type": "hydrolysis of the C(=O)-O bond", "heat_of_reaction_kcal_per_mol": 4.1}
{"reaction": "CC(=O)OC1COC(=O)C1 + methane, C → ethane, CC + O=COC1COC(=O)C1", "type": "exchange of groups with methane", "heat_of_reaction_kcal_per_mol": 10.6}
{"reaction": "CC(=O)OC1COC(=O)C1 + chlorine, ClCl → CC(=O)OC1CC(=O)OC1Cl + hydrogen chloride, Cl", "type": "chlorination of a saturated carbon", "heat_of_reaction_kcal_per_mol": -30.4}
{"reaction": "CC(=O)OC1COC(=O)C1 + chlorine, ClCl → CC(=O)OC1(Cl)COC(=O)C1 + hydrogen chloride, Cl", "type": "chlorination of a saturated carbon", "heat_of_reaction_kcal_per_mol": -27.1}
{"reaction": "CP(C)NC(N)=S + chlorine, ClCl → CP(CCl)NC(N)=S + hydrogen chloride, Cl", "type": "chlorination of a saturated carbon", "heat_of_reaction_kcal_per_mol": -26.2}
{"reaction": "CC(=O)OC1CCN(C#N)CC1 + water, O → acetic acid, CC(=O)O + N#CN1CCC(O)CC1", "type": "hydrolysis of the C(=O)-O bond", "heat_of_reaction_kcal_per_mol": 3.9}
{"reaction": "CC(=O)OC1CCN(C#N)CC1 + chlorine, ClCl → CC(=O)OC1CCN(C#N)C(Cl)C1 + hydrogen chloride, Cl", "type": "chlorination of a saturated carbon", "heat_of_reaction_kcal_per_mol": -31.3}
{"reaction": "CC(=O)OC1CCN(C#N)CC1 + methane, C → ethane, CC + N#CN1CCC(OC=O)CC1", "type": "exchange of groups with methane", "heat_of_reaction_kcal_per_mol": 10.2}
{"reaction": "CC(=O)OC1CCN(C#N)CC1 + chlorine, ClCl → CC(=O)OC1(Cl)CCN(C#N)CC1 + hydrogen chloride, Cl", "type": "chlorination of a saturated carbon", "heat_of_reaction_kcal_per_mol": -28.8}